Reaction energies (computed, isolated molecules, 298.15 K, ±3 kJ/mol)

| reaction | reaction enthalpy (kJ/mol) | Gibbs energy of reaction (kJ/mol) |
| --- | --- | --- |
| ClC12CC3CCSC31CCN2 + Cl (hydrogen chloride) ⇌ C1CC23SCCC2CC3N1 + ClCl (chlorine) | 143.7 | 141.4 |
| O=S1CCC2CC3NCCC231 + O (water) ⇌ C1CC23SCCC2CC3N1 + OO (hydrogen peroxide) | 217.7 | 211.6 |
| C1CCC2NCCC2SC1 ⇌ C1CC23SCCC2CC3N1 + [H][H] (hydrogen) | 106.1 | 73.0 |
| ClC1C2CCSC23CCNC13 + Cl (hydrogen chloride) ⇌ C1CC23SCCC2CC3N1 + ClCl (chlorine) | 128.6 | 125.8 |
| C[Si](C)(CN)c1nccnc1Cl + Cl (hydrogen chloride) ⇌ C[Si](C)(CN)c1cnccn1 + ClCl (chlorine) | 129.8 | 124.9 |
| C[Si](CN)(CCl)c1cnccn1 + Cl (hydrogen chloride) ⇌ C[Si](C)(CN)c1cnccn1 + ClCl (chlorine) | 108.6 | 105.2 |
| C[Si](C)(c1cnccn1)C(N)Cl + Cl (hydrogen chloride) ⇌ C[Si](C)(CN)c1cnccn1 + ClCl (chlorine) | 154.2 | 148.9 |
| C[Si](C)(CN)c1cncc(Cl)n1 + Cl (hydrogen chloride) ⇌ C[Si](C)(CN)c1cnccn1 + ClCl (chlorine) | 128.5 | 124.8 |
| CC(O)(O)c1nc(-c2ccccc2)cs1 ⇌ CC(=O)c1nc(-c2ccccc2)cs1 + O (water) | 13.0 | -37.8 |
| CC(=O)c1nc(-c2ccccc2)c(Cl)s1 + Cl (hydrogen chloride) ⇌ CC(=O)c1nc(-c2ccccc2)cs1 + ClCl (chlorine) | 98.2 | 96.2 |
| CC(O)c1nc(-c2ccccc2)cs1 ⇌ CC(=O)c1nc(-c2ccccc2)cs1 + [H][H] (hydrogen) | 55.4 | 16.5 |
| CC(=O)c1nc(-c2ccc([N+](=O)[O-])cc2)cs1 + O (water) ⇌ CC(=O)c1nc(-c2ccccc2)cs1 + O[N+](=O)[O-] (nitric acid) | 126.7 | 120.7 |
| C#CCOC(=O)C=C1CC1 + O (water) ⇌ C#CCOC(=O)C(O)C1CC1 | -79.3 | -30.2 |
| C#CCOC(=O)C(=O)C1CC1 + [H][H] (hydrogen) ⇌ C#CCOC(=O)C(O)C1CC1 | -81.3 | -44.3 |
| C#CCO (hydroxymethylacetylene) + O=C(O)C(O)C1CC1 ⇌ C#CCOC(=O)C(O)C1CC1 + O (water) | -13.5 | -7.3 |
| C#CCOC(=O)C(O)C1(Cl)CC1 + Cl (hydrogen chloride) ⇌ C#CCOC(=O)C(O)C1CC1 + ClCl (chlorine) | 119.0 | 115.3 |
| FC(F)(F)c1ccc(CCBr)c(Cl)c1 + Cl (hydrogen chloride) ⇌ FC(F)(F)c1ccc(CCBr)cc1 + ClCl (chlorine) | 121.9 | 116.3 |
| C=Cc1ccc(C(F)(F)F)cc1 + Br (hydrogen bromide) ⇌ FC(F)(F)c1ccc(CCBr)cc1 | -62.4 | -17.8 |
| O=[N+]([O-])c1cc(C(F)(F)F)ccc1CCBr + O (water) ⇌ FC(F)(F)c1ccc(CCBr)cc1 + O[N+](=O)[O-] (nitric acid) | 111.1 | 101.1 |
| Cc1ccc(CCBr)cc1 + FC(F)F (fluoroform) ⇌ FC(F)(F)c1ccc(CCBr)cc1 + C (methane) | -21.6 | -10.3 |
| CC1CCOC1=O + CC=O (acetaldehyde) ⇌ CC(=O)C1CCOC1=O + C (methane) | -37.2 | -28.2 |
| CN=C(C)C1CCOC1=O + O (water) ⇌ CC(=O)C1CCOC1=O + CN (methylamine) | 4.3 | 0.4 |
| COC(C)(O)C1CCOC1=O ⇌ CC(=O)C1CCOC1=O + CO (methanol) | 49.2 | -8.3 |
| CC(O)(C#N)C1CCOC1=O ⇌ CC(=O)C1CCOC1=O + C#N (hydrogen cyanide) | 51.8 | 1.4 |